**Conformers, computed (gas phase, atoms numbered as in the SMILES, hydrogens last, from a machine-learned potential, ±0.4 kJ/mol)**

C=C[C@@H](Cl)C[C@@H](Cl)C=C:

conformer: shape | energy above the lowest (kJ/mol)
1: C1-C2-C3-Cl4 122°; C2-C3-C5-C6 62°; C3-C5-C6-Cl7 61°; C5-C6-C8-C9 120° | 0.0
2: C1-C2-C3-Cl4 123°; C2-C3-C5-C6 62°; C3-C5-C6-Cl7 61°; C5-C6-C8-C9 1° | 2.8
3: C1-C2-C3-Cl4 119°; C2-C3-C5-C6 178°; C3-C5-C6-Cl7 169°; C5-C6-C8-C9 -11° | 7.4
4: C1-C2-C3-Cl4 -111°; C2-C3-C5-C6 68°; C3-C5-C6-Cl7 62°; C5-C6-C8-C9 1° | 10.5
5: C1-C2-C3-Cl4 121°; C2-C3-C5-C6 -63°; C3-C5-C6-Cl7 77°; C5-C6-C8-C9 121° | 11.4

C=C[C@@H](F)C[C@@H](C=C)B(O)O:

1: C1-C2-C3-F4 126°; C2-C3-C5-C6 67°; C3-C5-C6-C7 62°; C5-C6-C7-C8 -137°; C5-C6-B9-O10 28° | 0.0
2: C1-C2-C3-F4 0°; C2-C3-C5-C6 -58°; C3-C5-C6-C7 178°; C5-C6-C7-C8 -118°; C5-C6-B9-O10 116° | 5.8
3: C1-C2-C3-F4 -4°; C2-C3-C5-C6 -64°; C3-C5-C6-C7 175°; C5-C6-C7-C8 -125°; C5-C6-B9-O10 -58° | 17.3
4: C1-C2-C3-F4 125°; C2-C3-C5-C6 66°; C3-C5-C6-C7 163°; C5-C6-C7-C8 15°; C5-C6-B9-O10 -35° | 20.0
5: C1-C2-C3-F4 126°; C2-C3-C5-C6 63°; C3-C5-C6-C7 165°; C5-C6-C7-C8 -123°; C5-C6-B9-O10 144° | 21.7

C=C[C@@H](F)C[C@H](C=C)B(O)O:

1: C1-C2-C3-F4 122°; C2-C3-C5-C6 -174°; C3-C5-C6-C7 -170°; C5-C6-C7-C8 123°; C5-C6-B9-O10 54° | 0.0
2: C1-C2-C3-F4 123°; C2-C3-C5-C6 62°; C3-C5-C6-C7 178°; C5-C6-C7-C8 123°; C5-C6-B9-O10 51° | 0.7
3: C1-C2-C3-F4 121°; C2-C3-C5-C6 63°; C3-C5-C6-C7 178°; C5-C6-C7-C8 122°; C5-C6-B9-O10 59° | 0.9

C=C[C@@H](F)C[C@@H](C=C)C(=C)C:

1: C1-C2-C3-F4 -3°; C2-C3-C5-C6 177°; C3-C5-C6-C7 176°; C5-C6-C7-C8 4°; C5-C6-C9-C10 119° | 0.0
2: C1-C2-C3-F4 122°; C2-C3-C5-C6 66°; C3-C5-C6-C7 64°; C5-C6-C7-C8 -122°; C5-C6-C9-C10 -16° | 0.2
3: C1-C2-C3-F4 124°; C2-C3-C5-C6 178°; C3-C5-C6-C7 173°; C5-C6-C7-C8 140°; C5-C6-C9-C10 128° | 1.8
4: C1-C2-C3-F4 123°; C2-C3-C5-C6 67°; C3-C5-C6-C7 66°; C5-C6-C7-C8 -123°; C5-C6-C9-C10 121° | 2.6
5: C1-C2-C3-F4 124°; C2-C3-C5-C6 -179°; C3-C5-C6-C7 168°; C5-C6-C7-C8 113°; C5-C6-C9-C10 -27° | 2.8